# Geometry, computed (isolated molecules, Å, at the energy minimum)

35
C10H19N3O3
C 0.787 -0.796 0.857
H 2.422 -1.736 -0.152
H -2.794 4.285 -0.760
C 1.777 -2.863 1.594
H 0.593 -0.375 1.857
H -1.490 4.563 -1.900
C 2.534 -4.035 0.977
H 0.837 -4.678 0.662
H 2.068 -2.822 2.643
H -1.224 -1.719 0.904
O -2.576 1.462 -1.245
C -0.399 1.123 -0.124
C 0.047 2.566 -0.384
C -0.195 -1.946 0.634
C 2.114 -1.544 0.876
H 2.915 -1.002 1.374
H 1.606 0.768 -0.118
O 1.747 -4.988 0.474
H -0.165 -2.229 -0.420
H 0.407 2.670 -1.411
C -2.339 2.611 -2.036
N 0.755 0.223 -0.174
C -1.915 3.827 -1.211
H -0.945 0.524 -2.102
H -0.852 1.110 0.879
N 0.315 -3.046 1.466
H -1.484 3.315 0.700
O 3.733 -4.082 0.943
C -1.438 0.631 -1.130
H 0.900 2.768 0.270
H -1.807 -0.349 -0.834
H -3.265 2.840 -2.564
H -0.117 -3.020 2.377
N -0.972 3.569 -0.132
H -1.579 2.378 -2.789

Structure: O=C(O)[C@H]1C[C@@H](N[C@H]2CNCCOC2)CN1

43
C17H21N3OS
C -0.889 2.417 -0.493
H -1.473 3.322 -0.654
H 2.589 3.045 2.336
H 1.334 -1.732 2.953
H 2.327 -0.974 0.920
H -0.706 1.981 -1.478
H -4.141 -3.709 -3.187
H -4.008 -2.372 -4.305
C 0.505 0.195 0.565
H 4.263 1.583 3.291
O -2.955 -1.327 -1.584
C -0.391 -2.344 -2.490
N -1.662 -2.613 -2.943
H -4.987 -2.176 -2.822
C 2.346 1.189 1.259
C 1.304 1.481 0.149
C 0.194 -0.717 -0.521
H 0.679 -0.151 3.348
S 3.023 -0.367 3.844
C 0.464 2.749 0.137
H -0.510 1.196 2.165
N -1.594 -3.501 -3.973
C -0.778 0.597 1.294
C -4.098 -2.624 -3.251
C 3.226 1.435 3.592
C 1.735 -0.224 1.443
H -1.304 -0.285 1.663
C 1.518 -0.661 2.879
C -0.086 -1.465 -1.428
H -2.407 1.955 0.990
H 1.749 1.330 -0.835
C -0.303 -3.714 -4.081
H 0.096 -4.386 -4.820
C 2.292 2.013 2.533
H 3.376 1.175 0.900
H 1.277 2.052 2.929
H 0.315 3.131 1.149
H 0.972 3.535 -0.423
H 3.075 1.934 4.547
H -2.252 0.746 -0.271
C -1.685 1.419 0.371
C -2.913 -2.107 -2.497
N 0.481 -3.032 -3.200

Structure: CC(=O)n1ncnc1C#C[C@]12CCCC[C@H]1[C@H]1CCSC[C@H]12

43
C17H21N3OS
C 0.766 -2.284 -1.457
C -0.230 2.161 -3.636
H -1.807 -1.134 -3.429
H -1.476 2.178 5.183
C -0.987 -0.110 -1.715
C -1.335 -1.731 4.894
H 0.135 -3.149 -1.248
H 3.014 0.997 -0.677
C 2.337 0.169 -0.459
H -3.100 1.821 4.645
H 3.383 -1.104 -1.836
H 0.703 3.015 -1.897
H -1.433 -2.355 5.764
C 0.129 -0.973 -1.015
O -1.320 1.629 2.124
C -2.130 2.185 4.315
H -1.054 2.989 -1.856
C -0.918 -1.130 2.925
S -1.641 1.131 -4.098
H 3.889 -1.326 -0.174
H 0.680 1.682 -4.005
C -0.140 1.142 -1.294
H 0.952 -2.252 -2.533
N -1.651 -0.457 4.923
H 1.393 0.080 -2.344
C 1.085 0.207 -1.300
H -0.134 -0.646 -3.647
C 3.015 -1.170 -0.807
H 1.865 -2.570 0.365
H -0.399 1.385 -0.263
C -1.088 -0.345 -3.213
C -1.584 1.291 3.246
H 2.639 -3.280 -1.035
C -0.546 -1.078 1.564
H -1.976 -0.173 -1.264
C -0.175 2.406 -2.135
H -2.215 3.184 3.902
N -0.881 -2.198 3.697
C 2.096 -2.400 -0.689
C -0.218 -1.043 0.401
H 2.086 0.213 0.603
H -0.348 3.100 -4.174
N -1.383 -0.057 3.648

Structure: CC(=O)n1ncnc1C#C[C@]12CCCC[C@@H]1[C@H]1CCSC[C@H]12

30
C13H16O
C -0.248 0.009 0.305
C -1.838 0.834 1.985
H 0.806 -0.910 -2.880
C -1.244 -1.416 -1.551
C 0.148 2.067 1.554
H -2.755 0.662 2.529
H 0.318 -2.726 0.378
H 0.814 2.886 1.788
C -1.422 -0.142 1.079
C -2.237 -1.389 1.143
C -1.071 1.964 2.202
O -3.412 -1.407 1.436
H -0.986 -1.965 -2.457
C 2.482 2.474 -0.233
C 0.839 -0.264 -2.003
H 0.391 0.693 -2.271
H 1.888 3.378 -0.248
H 1.808 -1.846 0.053
H 1.070 -2.828 -1.216
H 1.883 -0.095 -1.770
C 1.957 1.298 0.115
C 0.055 -0.948 -0.870
H -1.385 2.721 2.906
C 0.579 1.112 0.624
H -1.855 -0.559 -1.838
H 3.518 2.554 -0.529
H 2.590 0.420 0.093
H -1.856 -2.082 -0.952
H -1.693 -2.335 1.007
C 0.857 -2.159 -0.380

Structure: C=Cc1cccc(C=O)c1C(C)(C)C

31
C15H14OS
H 3.174 -4.854 2.010
S -2.678 1.706 -2.682
C -0.941 3.496 -2.162
H 0.716 -3.612 -0.547
C 0.938 -2.941 0.273
H 0.037 3.541 -4.149
H 1.635 -5.497 1.441
H -2.696 3.940 0.106
C -0.727 3.117 -3.515
C -0.867 1.065 0.608
C 1.517 -1.210 2.349
H 2.760 -2.778 3.113
C 1.806 -3.364 1.287
C 0.644 -0.791 1.343
C -2.442 2.914 -0.154
H -0.289 -1.382 -0.508
O -0.950 3.174 1.689
H -3.330 2.295 -0.009
H 0.430 1.187 2.218
C -1.364 2.443 0.812
H -1.664 1.688 -4.901
C 0.367 -1.681 0.297
H -0.356 4.237 -1.637
C -1.597 2.152 -3.932
C 2.087 -2.478 2.322
C 0.067 0.547 1.420
H 1.749 -0.532 3.160
C 2.400 -4.742 1.254
C -1.973 2.816 -1.575
H 2.838 -4.956 0.280
H -1.291 0.500 -0.212

Structure: Cc1ccc(/C=C/C(=O)Cc2cccs2)cc1

31
C15H14OS
H -0.983 -3.086 1.884
C 0.398 -1.451 1.927
C 1.283 0.060 0.257
H 1.718 0.214 -0.722
H -0.171 -0.522 3.775
S -2.268 -0.650 -0.736
H -1.154 1.858 -0.142
C 1.439 2.512 0.662
H 0.002 0.120 -3.410
C 0.235 -0.362 2.784
C 0.350 2.357 -1.604
H 0.702 -3.576 2.008
C 0.940 -1.222 0.664
H 1.577 3.979 -0.838
H -1.739 2.429 -1.699
C -0.023 -2.833 2.336
O 0.706 2.385 -2.764
H -0.801 -2.393 -3.510
H 2.000 3.124 1.360
C -1.981 -2.000 -1.750
H 0.454 1.752 3.068
C -1.005 1.776 -1.217
C -1.114 -1.687 -2.757
C -0.680 -0.332 -2.707
H -0.130 -2.911 3.416
C 1.092 1.154 1.105
H 1.085 -2.052 -0.016
C -1.218 0.356 -1.656
H -2.470 -2.940 -1.557
C 0.587 0.921 2.387
C 1.166 3.020 -0.548

Structure: Cc1ccc(/C=C\C(=O)Cc2cccs2)cc1